# Isomers (computed, isolated molecules, 298.15 K)

## C12H21NOS (±3 kJ/mol)

isomer	enthalpy above the lowest of these (kJ/mol)
O=C(N[C@H]1CCSC1)C1CCCCCC1	0
O=C(C[C@H]1CCCNC1)C1CCSCC1	61
CSC[C@H](C)[C@H]1CN[C@]2(C=O)CC[C@@H]2C1	157

## C7H14N2O3 (±0.9 kJ/mol)

isomer	enthalpy above the lowest of these (kJ/mol)
CO[C@H]1CCC[C@@H](N[N+](=O)[O-])C1	0
CO[C@H]1CCC[C@H](N[N+](=O)[O-])C1	4

## C8H12O2 (±0.8 kJ/mol)

isomer	enthalpy above the lowest of these (kJ/mol)
O=C(O)C/C=C/C1CCC1	0
O=C(O)C/C=C\C1CCC1	6